Geometry and vibrations (calculated, gas phase, Å, at the energy minimum)

C=C(CO/C=C\C)P(C)C, C8H15OP:

Vibrational wavenumbers, cm⁻¹: 25, 46, 63, 107, 128, 167, 190, 211, 220, 251, 254, 266, 368, 383, 406, 447, 559, 628, 664, 697, 730, 733, 746, 833, 886, 921, 929, 936, 940, 959, 970, 978, 1040, 1060, 1128, 1153, 1234, 1274, 1313, 1318, 1328, 1386, 1402, 1440, 1451, 1464, 1470, 1477, 1486, 1496, 1500, 1504, 1651, 1728, 3018, 3028, 3032, 3035, 3092, 3106, 3116, 3116, 3129, 3131, 3133, 3152, 3163, 3195, 3227
Zero-point energy: 560 kJ/mol
Entropy at 298.15 K (vibrations below 60 cm^-1 counted as 60): 472.2 J/(mol K)
Rotational constants (GHz): 1.752, 0.704, 0.588

25
C=C(CO/C=C\C)P(C)C
C -0.01 0.27 2.61
C 0.53 -0.29 1.52
C 1.72 0.37 0.86
O 1.48 0.72 -0.50
C 0.60 1.74 -0.66
C 0.10 2.07 -1.86
C 0.41 1.35 -3.13
P 0.04 -1.92 0.86
C -0.74 -1.47 -0.74
C -1.47 -2.27 1.83
H 0.39 1.20 3.00
H -0.83 -0.17 3.15
H 2.56 -0.32 0.83
H 2.01 1.26 1.43
H 0.34 2.29 0.24
H -0.57 2.92 -1.88
H -0.49 0.94 -3.58
H 0.85 2.04 -3.86
H 1.12 0.54 -2.97
H 0.02 -1.14 -1.44
H -1.48 -0.69 -0.62
H -1.21 -2.37 -1.14
H -1.95 -3.15 1.40
H -2.18 -1.44 1.80
H -1.22 -2.50 2.87

CN(C)[C@@H]1SCC[C@H](/C=C/[C@]23CCCC[C@@H]2S3)C[C@H]1/C=N\O, C17H28N2OS2:

Vibrational wavenumbers, cm⁻¹: 8, 15, 30, 41, 52, 75, 90, 109, 131, 160, 170, 181, 204, 220, 227, 238, 244, 254, 271, 282, 293, 323, 325, 359, 367, 388, 399, 414, 424, 444, 464, 485, 492, 503, 525, 538, 600, 620, 673, 691, 712, 721, 745, 778, 787, 823, 833, 840, 858, 877, 888, 891, 904, 920, 929, 968, 988, 999, 1006, 1016, 1045, 1057, 1075, 1085, 1090, 1096, 1108, 1117, 1122, 1141, 1149, 1158, 1162, 1173, 1186, 1213, 1217, 1226, 1230, 1256, 1258, 1280, 1289, 1296, 1302, 1315, 1316, 1325, 1330, 1334, 1339, 1345, 1356, 1361, 1369, 1376, 1387, 1392, 1406, 1410, 1428, 1441, 1470, 1480, 1487, 1488, 1490, 1494, 1498, 1506, 1508, 1513, 1513, 1527, 1702, 1708, 2975, 2980, 3013, 3020, 3032, 3036, 3046, 3051, 3058, 3063, 3068, 3068, 3076, 3077, 3080, 3088, 3094, 3098, 3112, 3114, 3121, 3127, 3129, 3130, 3140, 3150, 3179, 3847
Zero-point energy: 1141 kJ/mol
Entropy at 298.15 K (vibrations below 60 cm^-1 counted as 60): 661.3 J/(mol K)
Rotational constants (GHz): 0.411, 0.112, 0.102

50
CN(C)[C@@H]1SCC[C@H](/C=C/[C@]23CCCC[C@@H]2S3)C[C@H]1/C=N\O
C -4.33 2.73 -0.28
N -3.81 1.69 0.59
C -4.87 0.76 0.97
C -2.64 1.06 0.04
S -2.96 0.19 -1.58
C -2.59 -1.54 -1.21
C -1.10 -1.87 -1.11
C -0.20 -0.73 -0.64
C 1.24 -1.16 -0.68
C 2.17 -0.60 -1.46
C 3.59 -1.03 -1.57
C 4.17 -1.69 -0.34
C 4.24 -0.50 0.67
C 4.82 0.85 0.14
C 4.39 1.29 -1.29
C 4.58 -0.02 -2.00
S 4.01 -1.06 -3.37
C -0.51 -0.22 0.77
C -1.97 0.15 1.08
C -1.98 0.84 2.41
N -2.21 0.32 3.55
O -2.53 -1.05 3.43
H -3.53 3.43 -0.53
H -4.76 2.34 -1.21
H -5.11 3.28 0.25
H -4.51 0.05 1.71
H -5.68 1.33 1.42
H -5.26 0.22 0.10
H -1.94 1.86 -0.21
H -3.04 -2.08 -2.05
H -3.14 -1.84 -0.32
H -0.97 -2.74 -0.45
H -0.74 -2.18 -2.10
H -0.32 0.09 -1.35
H 1.51 -1.98 -0.01
H 1.86 0.19 -2.14
H 3.58 -2.51 0.07
H 5.17 -2.08 -0.56
H 3.22 -0.32 1.02
H 4.82 -0.80 1.54
H 5.91 0.77 0.14
H 4.56 1.62 0.87
H 3.36 1.64 -1.31
H 5.04 2.10 -1.64
H 5.59 -0.36 -1.79
H -0.21 -0.97 1.50
H 0.11 0.66 0.95
H -2.55 -0.77 1.19
H -1.74 1.90 2.46
H -2.70 -1.29 4.35

CN(C)[C@@H]1SCC[C@H](/C=C/[C@]23CCCC[C@H]2S3)C[C@H]1/C=N\O, C17H28N2OS2:

Vibrational wavenumbers, cm⁻¹: 19, 24, 32, 52, 69, 86, 95, 115, 128, 147, 155, 170, 185, 218, 231, 245, 252, 261, 278, 295, 302, 304, 345, 354, 372, 382, 400, 410, 428, 440, 448, 471, 500, 516, 523, 590, 593, 636, 660, 677, 696, 719, 768, 787, 824, 836, 844, 860, 873, 885, 895, 902, 918, 928, 937, 940, 965, 977, 1003, 1007, 1039, 1050, 1069, 1072, 1082, 1091, 1097, 1114, 1119, 1134, 1147, 1175, 1177, 1185, 1194, 1198, 1202, 1215, 1235, 1253, 1275, 1283, 1301, 1302, 1312, 1315, 1325, 1336, 1340, 1354, 1363, 1368, 1371, 1375, 1380, 1385, 1392, 1394, 1399, 1408, 1425, 1440, 1469, 1471, 1482, 1484, 1490, 1490, 1491, 1494, 1505, 1505, 1511, 1526, 1703, 1708, 2966, 2972, 2998, 3014, 3018, 3020, 3046, 3049, 3051, 3060, 3076, 3078, 3079, 3080, 3082, 3090, 3095, 3099, 3100, 3102, 3106, 3122, 3123, 3124, 3145, 3148, 3172, 3844
Zero-point energy: 1142 kJ/mol
Entropy at 298.15 K (vibrations below 60 cm^-1 counted as 60): 657.4 J/(mol K)
Rotational constants (GHz): 0.401, 0.136, 0.132

50
CN(C)[C@@H]1SCC[C@H](/C=C/[C@]23CCCC[C@H]2S3)C[C@H]1/C=N\O
C -4.47 -2.52 -0.04
N -3.12 -1.99 0.11
C -2.23 -2.60 -0.87
C -3.10 -0.55 0.13
S -3.54 0.26 -1.48
C -1.95 0.68 -2.22
C -1.42 2.04 -1.78
C -0.76 2.08 -0.40
C 0.62 1.46 -0.46
C 1.24 0.82 0.54
C 2.58 0.19 0.44
C 3.63 0.74 1.41
C 4.98 1.00 0.75
C 5.41 -0.18 -0.11
C 4.46 -0.33 -1.28
C 3.01 -0.37 -0.86
S 2.49 -1.65 0.33
C -1.63 1.50 0.73
C -1.78 -0.03 0.70
C -1.57 -0.66 2.06
N -2.18 -0.39 3.15
O -3.16 0.61 2.96
H -4.44 -3.60 0.08
H -5.11 -2.10 0.74
H -4.90 -2.28 -1.02
H -2.53 -2.37 -1.90
H -1.20 -2.29 -0.71
H -2.27 -3.68 -0.74
H -3.91 -0.23 0.79
H -2.15 0.69 -3.29
H -1.23 -0.12 -2.05
H -2.25 2.75 -1.80
H -0.68 2.39 -2.52
H -0.62 3.14 -0.17
H 1.13 1.55 -1.41
H 0.77 0.74 1.51
H 3.24 1.67 1.83
H 3.75 0.04 2.24
H 4.91 1.89 0.12
H 5.72 1.21 1.52
H 6.43 -0.03 -0.48
H 5.41 -1.10 0.49
H 4.58 0.54 -1.95
H 4.69 -1.22 -1.88
H 2.30 -0.28 -1.67
H -2.62 1.97 0.68
H -1.20 1.80 1.68
H -0.97 -0.43 0.08
H -0.83 -1.44 2.17
H -3.53 0.69 3.84

C=C/C=C(/C(=O)c1ccc(C#N)cc1)C(F)F, C13H9F2NO:

Vibrational wavenumbers, cm⁻¹: 29, 44, 55, 67, 88, 121, 127, 161, 180, 210, 232, 258, 270, 330, 354, 410, 415, 448, 512, 541, 549, 571, 573, 624, 651, 688, 724, 772, 781, 862, 863, 876, 916, 950, 967, 988, 1000, 1009, 1021, 1039, 1089, 1109, 1128, 1149, 1199, 1218, 1229, 1299, 1316, 1332, 1337, 1357, 1395, 1432, 1451, 1464, 1542, 1605, 1636, 1657, 1683, 1703, 2283, 3149, 3150, 3161, 3198, 3204, 3212, 3214, 3217, 3250
Zero-point energy: 494 kJ/mol
Entropy at 298.15 K (vibrations below 60 cm^-1 counted as 60): 529.1 J/(mol K)
Rotational constants (GHz): 0.943, 0.226, 0.198

26
C=C/C=C(/C(=O)c1ccc(C#N)cc1)C(F)F
C -2.86 2.13 1.64
C -2.87 1.30 0.59
C -1.71 0.48 0.28
C -1.61 -0.40 -0.74
C -0.42 -1.27 -0.90
O -0.52 -2.34 -1.46
C 0.91 -0.83 -0.37
C 1.34 0.50 -0.44
C 2.61 0.85 0.00
C 3.45 -0.13 0.52
C 4.75 0.23 0.99
N 5.81 0.52 1.37
C 3.03 -1.46 0.59
C 1.77 -1.81 0.13
C -2.73 -0.66 -1.70
F -3.85 -1.06 -1.04
F -3.06 0.49 -2.36
H -3.71 2.75 1.88
H -1.99 2.21 2.29
H -3.74 1.23 -0.04
H -0.87 0.59 0.95
H 0.68 1.26 -0.85
H 2.95 1.87 -0.06
H 3.69 -2.21 0.99
H 1.43 -2.83 0.15
H -2.47 -1.42 -2.43

O=C(CCCO)SCCO, C6H12O3S:

Vibrational wavenumbers, cm⁻¹: 26, 60, 69, 98, 124, 168, 203, 213, 233, 294, 318, 378, 455, 498, 528, 546, 615, 694, 706, 809, 840, 866, 954, 973, 1031, 1044, 1061, 1101, 1104, 1129, 1188, 1200, 1234, 1249, 1302, 1306, 1330, 1341, 1385, 1414, 1433, 1437, 1452, 1482, 1493, 1515, 1526, 1707, 3013, 3019, 3044, 3064, 3066, 3083, 3092, 3103, 3122, 3144, 3770, 3862
Zero-point energy: 482 kJ/mol
Entropy at 298.15 K (vibrations below 60 cm^-1 counted as 60): 455.4 J/(mol K)
Rotational constants (GHz): 1.803, 0.626, 0.577

22
O=C(CCCO)SCCO
O -1.46 -0.40 -0.01
C -0.82 0.45 -0.59
C -0.38 0.28 -2.02
C 0.89 -0.58 -2.12
C 0.79 -1.88 -1.34
O -0.39 -2.60 -1.62
S -0.27 1.93 0.17
C -0.90 1.66 1.83
C -0.01 0.76 2.66
O 1.20 1.46 2.90
H -0.20 1.26 -2.48
H -1.19 -0.21 -2.55
H 1.75 -0.01 -1.76
H 1.06 -0.80 -3.18
H 0.87 -1.68 -0.27
H 1.63 -2.53 -1.61
H -1.10 -2.18 -1.12
H -0.98 2.64 2.30
H -1.90 1.22 1.74
H 0.16 -0.18 2.14
H -0.53 0.54 3.61
H 1.82 0.86 3.32

CC(=O)CC(=N)c1ccc(C(F)(F)F)cc1, C11H10F3NO:

Vibrational wavenumbers, cm⁻¹: 5, 36, 59, 68, 80, 140, 153, 165, 183, 227, 263, 330, 364, 403, 410, 440, 466, 502, 525, 541, 584, 587, 617, 641, 694, 743, 752, 805, 820, 858, 877, 920, 936, 982, 992, 1012, 1035, 1052, 1059, 1093, 1138, 1168, 1180, 1209, 1214, 1218, 1254, 1294, 1323, 1351, 1361, 1390, 1399, 1442, 1473, 1484, 1487, 1560, 1619, 1664, 1668, 1770, 3043, 3081, 3116, 3150, 3168, 3184, 3193, 3207, 3218, 3451
Zero-point energy: 508 kJ/mol
Entropy at 298.15 K (vibrations below 60 cm^-1 counted as 60): 513.2 J/(mol K)
Rotational constants (GHz): 1.331, 0.228, 0.206

26
CC(=O)CC(=N)c1ccc(C(F)(F)F)cc1
C -1.30 -0.41 -3.96
C -0.18 0.01 -3.06
O 0.91 -0.53 -3.07
C -0.48 1.15 -2.09
C -1.18 0.62 -0.86
N -2.44 0.45 -0.93
C -0.35 0.29 0.33
C -0.89 0.40 1.61
C -0.14 0.07 2.73
C 1.17 -0.37 2.57
C 1.98 -0.68 3.79
F 3.07 -1.40 3.51
F 1.27 -1.38 4.69
F 2.39 0.43 4.41
C 1.73 -0.47 1.31
C 0.98 -0.13 0.19
H -1.46 0.38 -4.70
H -2.22 -0.50 -3.38
H -1.06 -1.34 -4.46
H -1.16 1.85 -2.57
H 0.46 1.64 -1.84
H -2.80 0.05 -0.06
H -1.91 0.76 1.74
H -0.57 0.16 3.72
H 2.75 -0.82 1.19
H 1.41 -0.23 -0.80